Conformers (computed, gas phase, atoms numbered as in the SMILES, hydrogens last, machine-learned potential, ±0.4 kJ/mol)

N#CN1CCC(C#CO[C@@H]2O[C@@H]2CN)(CCO)CC1

conformer,shape,relative energy (kJ/mol)
1,C8-O9-C10-O11 152°; O11-C12-C13-N14 -171°; C12-C13-N14-H28 -75°; C5-C6-C15-C16 176°; C6-C15-C16-O17 72°; hydrogen bond O17-H···N14 1.98 Å,0.00
2,C8-O9-C10-O11 138°; O11-C12-C13-N14 -170°; C12-C13-N14-H28 46°; C5-C6-C15-C16 170°; C6-C15-C16-O17 55°; hydrogen bond N14-H···O17 2.18 Å,6.39
3,C8-O9-C10-O11 158°; O11-C12-C13-N14 -160°; C12-C13-N14-H28 -168°; C5-C6-C15-C16 -62°; C6-C15-C16-O17 -73°,9.98
4,C8-O9-C10-O11 -82°; O11-C12-C13-N14 70°; C12-C13-N14-H28 60°; C5-C6-C15-C16 -67°; C6-C15-C16-O17 73°,11.92
5,C8-O9-C10-O11 167°; O11-C12-C13-N14 76°; C12-C13-N14-H28 -67°; C5-C6-C15-C16 69°; C6-C15-C16-O17 82°,19.75

N#CN1CCC(C#CO[C@@H]2O[C@H]2CN)(CCO)CC1

conformer,shape,relative energy (kJ/mol)
1,C8-O9-C10-O11 -78°; O11-C12-C13-N14 168°; C12-C13-N14-H28 167°; C5-C6-C15-C16 177°; C6-C15-C16-O17 75°,0.00
2,C8-O9-C10-O11 -81°; O11-C12-C13-N14 168°; C12-C13-N14-H28 72°; C5-C6-C15-C16 59°; C6-C15-C16-O17 75°,1.48
3,C8-O9-C10-O11 -82°; O11-C12-C13-N14 165°; C12-C13-N14-H28 -56°; C5-C6-C15-C16 178°; C6-C15-C16-O17 180°,3.07
4,C8-O9-C10-O11 -82°; O11-C12-C13-N14 165°; C12-C13-N14-H28 -56°; C5-C6-C15-C16 -167°; C6-C15-C16-O17 -172°,3.48
5,C8-O9-C10-O11 170°; O11-C12-C13-N14 -70°; C12-C13-N14-H28 -63°; C5-C6-C15-C16 178°; C6-C15-C16-O17 179°,4.42

CN(C#N)c1c([N+](=O)[O-])cc(N)c(B(O)O)c1CF

conformer,shape,relative energy (kJ/mol)
1,C1-N2-C5-C6 93°; C5-C6-N7-O8 139°; C10-C11-N12-H24 -20°; C11-C13-B14-O15 111°; C13-B14-O15-H26 179°,0.00
2,C1-N2-C5-C6 94°; C5-C6-N7-O8 144°; C10-C11-N12-H24 -19°; C11-C13-B14-O15 132°; C13-B14-O15-H26 177°; hydrogen bond N12-H···O16 2.11 Å,3.47

C#CN1CC[C@@H](NO)[C@H]2CC[C@@H](NCc3ncccn3)C[C@@H]21

conformer,shape,relative energy (kJ/mol)
1,C5-C6-N7-O8 -173°; C6-N7-O8-H30 125°; C11-C12-N13-C14 -163°; C12-N13-C14-C15 162°; N13-C14-C15-N16 -30°,0.00
2,C5-C6-N7-O8 48°; C6-N7-O8-H30 127°; C11-C12-N13-C14 -159°; C12-N13-C14-C15 67°; N13-C14-C15-N16 31°,0.64
3,C5-C6-N7-O8 -71°; C6-N7-O8-H30 -52°; C11-C12-N13-C14 -158°; C12-N13-C14-C15 67°; N13-C14-C15-N16 29°,3.23
4,C5-C6-N7-O8 -176°; C6-N7-O8-H30 123°; C11-C12-N13-C14 -55°; C12-N13-C14-C15 79°; N13-C14-C15-N16 41°,5.87
5,C5-C6-N7-O8 -168°; C6-N7-O8-H30 -126°; C11-C12-N13-C14 -76°; C12-N13-C14-C15 -59°; N13-C14-C15-N16 133°,12.19

CCO[C@@H]1CCC[C@@H](/C=N/O)S1

conformer,shape,relative energy (kJ/mol)
1,C1-C2-O3-C4 -177°; C2-O3-C4-C5 -165°; C7-C8-C9-N10 -122°; C9-N10-O11-H27 179°; O3 on C4 axial; C9 on C8 equatorial,0.00
2,C1-C2-O3-C4 -177°; C2-O3-C4-C5 -165°; C7-C8-C9-N10 3°; C9-N10-O11-H27 -180°; O3 on C4 axial; C9 on C8 equatorial,1.20
3,C1-C2-O3-C4 79°; C2-O3-C4-C5 -167°; C7-C8-C9-N10 -122°; C9-N10-O11-H27 179°; O3 on C4 axial; C9 on C8 equatorial,4.74
4,C1-C2-O3-C4 81°; C2-O3-C4-C5 -165°; C7-C8-C9-N10 3°; C9-N10-O11-H27 -180°; O3 on C4 axial; C9 on C8 equatorial,5.79
5,C1-C2-O3-C4 -74°; C2-O3-C4-C5 -144°; C7-C8-C9-N10 -122°; C9-N10-O11-H27 179°; O3 on C4 axial; C9 on C8 equatorial,12.52

CCO[C@@H]1CCC[C@H](/C=N/O)S1

conformer,shape,relative energy (kJ/mol)
1,C1-C2-O3-C4 -178°; C2-O3-C4-C5 -168°; C7-C8-C9-N10 119°; C9-N10-O11-H27 -179°; O3 on C4 axial; C9 on C8 axial,0.00
2,C1-C2-O3-C4 -179°; C2-O3-C4-C5 -164°; C7-C8-C9-N10 120°; C9-N10-O11-H27 -179°; O3 on C4 equatorial; C9 on C8 equatorial,11.15
3,C1-C2-O3-C4 177°; C2-O3-C4-C5 -167°; C7-C8-C9-N10 -3°; C9-N10-O11-H27 179°; O3 on C4 equatorial; C9 on C8 equatorial,12.14
4,C1-C2-O3-C4 -178°; C2-O3-C4-C5 -168°; C7-C8-C9-N10 126°; C9-N10-O11-H27 -180°,14.92